Bond dissociation enthalpies (calculated, gas phase, 298.15 K, ±0.02 eV)

C=CC(OC(=O)CSC)C(N)=O:

| bond | radicals formed | bond dissociation enthalpy (eV) |
| --- | --- | --- |
| C-C | [CH]=C (vinyl radical) + CSCC(=O)O[CH]C(N)=O | 4.152 |
| C-O | C=C[CH]C(N)=O + CSCC([O])=O | 3.042 |
| C-O | C=CC([O])C(N)=O + CSC[C]=O | 4.310 |
| C-C | C=CC(O[C]=O)C(N)=O + [CH2]SC | 3.771 |
| C-S | [CH2]C(=O)OC(C=C)C(N)=O + C[S] | 3.082 |
| C-S | C=CC(OC(=O)C[S])C(N)=O + [CH3] (methyl radical) | 3.310 |
| C-C | C=C[CH]OC(=O)CSC + N[C]=O | 3.150 |
| C-N | C=CC([C]=O)OC(=O)CSC + [NH2] (amino radical) | 4.436 |
| C-H | [CH]=CC(OC(=O)CSC)C(N)=O + [H] (hydrogen atom) | 4.864 |
| C-H | C=[C]C(OC(=O)CSC)C(N)=O + [H] (hydrogen atom) | 4.826 |
| C-H | C=C[C](OC(=O)CSC)C(N)=O + [H] (hydrogen atom) | 3.573 |
| C-H | C=CC(OC(=O)[CH]SC)C(N)=O + [H] (hydrogen atom) | 3.851 |
| C-H | [CH2]SCC(=O)OC(C=C)C(N)=O + [H] (hydrogen atom) | 4.141 |
| N-H | C=CC(OC(=O)CSC)C([NH])=O + [H] (hydrogen atom) | 5.037 |

CC(C)(C)c1nc(C(=O)O)co1:

| bond | radicals formed | bond dissociation enthalpy (eV) |
| --- | --- | --- |
| C-C | [CH3] (methyl radical) + C[C](C)c1nc(C(=O)O)co1 | 3.259 |
| C-C | C[C](C)C (tert-butyl radical) + O=C(O)c1co[c]n1 | 4.865 |
| C-C | CC(C)(C)c1n[c]co1 + O=[C]O | 4.867 |
| C-O | CC(C)(C)c1nc([C]=O)co1 + [OH] (hydroxyl radical) | 4.775 |
| C-H | [CH2]C(C)(C)c1nc(C(=O)O)co1 + [H] (hydrogen atom) | 4.476 |
| O-H | CC(C)(C)c1nc(C([O])=O)co1 + [H] (hydrogen atom) | 4.817 |
| C-H | CC(C)(C)c1nc(C(=O)O)[c]o1 + [H] (hydrogen atom) | 5.323 |

O=[N+]([O-])c1cccc(CO)n1:

| bond | radicals formed | bond dissociation enthalpy (eV) |
| --- | --- | --- |
| C-C | O=[N+]([O-])c1ccc[c]n1 + [CH2]O | 4.290 |
| C-O | [CH2]c1cccc([N+](=O)[O-])n1 + [OH] (hydroxyl radical) | 3.645 |
| C-H | O=[N+]([O-])c1[c]ccc(CO)n1 + [H] (hydrogen atom) | 5.038 |
| C-H | O=[N+]([O-])c1c[c]cc(CO)n1 + [H] (hydrogen atom) | 4.916 |
| C-H | O=[N+]([O-])c1cc[c]c(CO)n1 + [H] (hydrogen atom) | 4.959 |
| C-H | O=[N+]([O-])c1cccc([CH]O)n1 + [H] (hydrogen atom) | 3.416 |
| O-H | [O]Cc1cccc([N+](=O)[O-])n1 + [H] (hydrogen atom) | 4.602 |
| C-N | O=[N+][O-] + OCc1ccc[c]n1 | 2.902 |

O=C(O)C1CCC(CO)C1:

| bond | radicals formed | bond dissociation enthalpy (eV) |
| --- | --- | --- |
| C-O | O=[C]C1CCC(CO)C1 + [OH] (hydroxyl radical) | 4.710 |
| C-C | O=[C]O + OCC1C[CH]CC1 | 3.900 |
| C-C | O=C(O)C1C[CH]CC1 + [CH2]O | 3.638 |
| C-O | [CH2]C1CCC(C(=O)O)C1 + [OH] (hydroxyl radical) | 4.089 |
| O-H | [O]C(=O)C1CCC(CO)C1 + [H] (hydrogen atom) | 4.735 |
| C-H | O=C(O)[C]1CCC(CO)C1 + [H] (hydrogen atom) | 3.850 |
| C-H | O=C(O)C1[CH]CC(CO)C1 + [H] (hydrogen atom) | 4.208 |
| C-H | O=C(O)C1C[CH]C(CO)C1 + [H] (hydrogen atom) | 4.232 |
| C-H | O=C(O)C1CC[C](CO)C1 + [H] (hydrogen atom) | 4.078 |
| C-H | O=C(O)C1CCC([CH]O)C1 + [H] (hydrogen atom) | 4.128 |
| O-H | [O]CC1CCC(C(=O)O)C1 + [H] (hydrogen atom) | 4.542 |
| C-H | O=C(O)C1[CH]C(CO)CC1 + [H] (hydrogen atom) | 4.232 |